Electron affinities of radicals (computed, gas phase, 298.15 K, ±0.02 eV)

radical: anion; electron affinity (eV)
FC(F)(F)C1([S])CCc2cnsc2CC1: FC(F)(F)C1([S-])CCc2cnsc2CC1; 3.074
[C]#Cc1ccc2nc(C(=O)O)[nH]c2c1: [C-]#Cc1ccc2nc(C(=O)O)[nH]c2c1; 3.543
C#Cc1ccc2nc(C([O])=O)[nH]c2c1: C#Cc1ccc2nc(C(=O)[O-])[nH]c2c1; 4.252
C#Cc1ccc2c(c1)[N]C(C(=O)O)=N2: C#Cc1ccc2nc(C(=O)O)[n-]c2c1; 4.116
[NH]c1cnc(O)nc1: [NH-]c1cnc(O)nc1; 1.931
Nc1cnc([O])nc1: Nc1cnc([O-])nc1; 2.602
[CH2]S(=O)C1CCC([SiH3])C1=O: [CH2-]S(=O)C1CCC([SiH3])C1=O; 2.186
CS(=O)[C]1CCC([SiH3])C1=O: CS(=O)[C-]1CCC([SiH3])C1=O; 2.570
CS(=O)C1CC[C]([SiH3])C1=O: CS(=O)C1CC[C-]([SiH3])C1=O; 2.697
[O]CC(Cc1cccs1)C1CCC1: [O-]CC(Cc1cccs1)C1CCC1; 2.206